# Enthalpies of isomers, computed (gas phase, 298.15 K)

## C8H10FN3O5S (±1.2 kJ/mol)

| isomer | ΔH relative to the lowest isomer listed (kJ/mol) |
| --- | --- |
| NC(=O)[C@@H]1N[C@H]2SN(C(=O)O[C@@H](F)C(=O)O)C[C@H]21 | 0 |
| NC(=O)[C@@H]1N[C@@H]2SN(C(=O)O[C@H](F)C(=O)O)C[C@@H]21 | 5 |
| NC(=O)[C@@H]1N[C@H]2SN(C(=O)O[C@@H](F)C(=O)O)C[C@@H]21 | 138 |
| NC(=O)[C@@H]1N[C@H]2SN(C(=O)O[C@H](F)C(=O)O)C[C@@H]21 | 138 |

## C5H4F3N (±1.7 kJ/mol)

| isomer | ΔH relative to the lowest isomer listed (kJ/mol) |
| --- | --- |
| FC(F)(F)n1cccc1 | 0 |
| C/C(C#N)=C\C(F)(F)F | 40 |
| C#C[C@@H]1N[C@H]1C(F)(F)F | 240 |

## C5H6N2O (±1.5 kJ/mol)

| isomer | ΔH relative to the lowest isomer listed (kJ/mol) |
| --- | --- |
| CC(=O)c1c[nH]cn1 | 0 |
| CC(=O)n1ccnc1 | 3 |
| Nc1cncc(O)c1 | 18 |
| COc1ccncn1 | 39 |
| C=Cc1nc(O)c[nH]1 | 53 |
| COc1cnccn1 | 68 |
| N#CCC[C@@H](O)C#N | 75 |
| Cc1ccc(O)nn1 | 76 |
| c1n[nH]c2c1OCC2 | 167 |
| C=Cc1cc(N)on1 | 180 |
| C#C[C@@H]1N[C@H]1C(N)=O | 225 |
| C=CC/C(C#N)=N/O | 260 |

## C12H13F3O (±1.1 kJ/mol)

| isomer | ΔH relative to the lowest isomer listed (kJ/mol) |
| --- | --- |
| COC/C=C(/C)c1ccc(C(F)(F)F)cc1 | 0 |
| COC/C=C(\C)c1ccc(C(F)(F)F)cc1 | 4 |

## C15H20O (±1.1 kJ/mol)

| isomer | ΔH relative to the lowest isomer listed (kJ/mol) |
| --- | --- |
| CC(C)(C)[C@@H](C=O)/C=C/Cc1ccccc1 | 0 |
| CC(C)(C)[C@@H](C=O)/C=C\Cc1ccccc1 | 4 |

## C6H11NOS (±0.8 kJ/mol)

| isomer | ΔH relative to the lowest isomer listed (kJ/mol) |
| --- | --- |
| NC(=O)[C@@H]1CC[C@H](S)C1 | 0 |
| NC(=O)[C@@H]1CC[C@@H](S)C1 | 1 |